Effects of one substituent (computed, gas phase, 298.15 K, from a machine-learned potential, ±2 kJ/mol):

Bond dissociation enthalpy

substituent,molecule,product,bond dissociation enthalpy (kJ/mol)
methylthio,CSC(C#N)NC(=O)c1ccccc1,CSC(C#N)[N]C(=O)c1ccccc1 + [H],443
mercapto,N#CC(S)NC(=O)c1ccccc1,N#CC(S)[N]C(=O)c1ccccc1 + [H],447
H,N#CCNC(=O)c1ccccc1,N#CC[N]C(=O)c1ccccc1 + [H],447
phenyl,N#CC(NC(=O)c1ccccc1)c1ccccc1,N#CC([N]C(=O)c1ccccc1)c1ccccc1 + [H],447
cyclopropyl,N#CC(NC(=O)c1ccccc1)C1CC1,N#CC([N]C(=O)c1ccccc1)C1CC1 + [H],447
methylsulfonyl,CS(=O)(=O)C(C#N)NC(=O)c1ccccc1,CS(=O)(=O)C(C#N)[N]C(=O)c1ccccc1 + [H],448
isopropyl,CC(C)C(C#N)NC(=O)c1ccccc1,CC(C)C(C#N)[N]C(=O)c1ccccc1 + [H],448
amino,N#CC(N)NC(=O)c1ccccc1,N#CC(N)[N]C(=O)c1ccccc1 + [H],449
methyl,CC(C#N)NC(=O)c1ccccc1,CC(C#N)[N]C(=O)c1ccccc1 + [H],449
dimethylamino,CN(C)C(C#N)NC(=O)c1ccccc1,CN(C)C(C#N)[N]C(=O)c1ccccc1 + [H],450
vinyl,C=CC(C#N)NC(=O)c1ccccc1,C=CC(C#N)[N]C(=O)c1ccccc1 + [H],450
ethyl,CCC(C#N)NC(=O)c1ccccc1,CCC(C#N)[N]C(=O)c1ccccc1 + [H],450
hydroxymethyl,N#CC(CO)NC(=O)c1ccccc1,N#CC(CO)[N]C(=O)c1ccccc1 + [H],450
tert-butyl,CC(C)(C)C(C#N)NC(=O)c1ccccc1,CC(C)(C)C(C#N)[N]C(=O)c1ccccc1 + [H],450
bromo,N#CC(Br)NC(=O)c1ccccc1,N#CC(Br)[N]C(=O)c1ccccc1 + [H],451
acetyl,CC(=O)C(C#N)NC(=O)c1ccccc1,CC(=O)C(C#N)[N]C(=O)c1ccccc1 + [H],452
formyl,N#CC(C=O)NC(=O)c1ccccc1,N#CC(C=O)[N]C(=O)c1ccccc1 + [H],452
ethynyl,C#CC(C#N)NC(=O)c1ccccc1,C#CC(C#N)[N]C(=O)c1ccccc1 + [H],453
methoxycarbonyl,COC(=O)C(C#N)NC(=O)c1ccccc1,COC(=O)C(C#N)[N]C(=O)c1ccccc1 + [H],454
carboxy,N#CC(NC(=O)c1ccccc1)C(=O)O,N#CC([N]C(=O)c1ccccc1)C(=O)O + [H],455
methoxy,COC(C#N)NC(=O)c1ccccc1,COC(C#N)[N]C(=O)c1ccccc1 + [H],455
aminomethyl,N#CC(CN)NC(=O)c1ccccc1,N#CC(CN)[N]C(=O)c1ccccc1 + [H],455
cyano,N#CC(C#N)NC(=O)c1ccccc1,N#CC(C#N)[N]C(=O)c1ccccc1 + [H],456
chloro,N#CC(Cl)NC(=O)c1ccccc1,N#CC(Cl)[N]C(=O)c1ccccc1 + [H],456
carbamoyl,N#CC(NC(=O)c1ccccc1)C(N)=O,N#CC([N]C(=O)c1ccccc1)C(N)=O + [H],457
trifluoromethyl,N#CC(NC(=O)c1ccccc1)C(F)(F)F,N#CC([N]C(=O)c1ccccc1)C(F)(F)F + [H],457
acetamido,CC(=O)NC(C#N)NC(=O)c1ccccc1,CC(=O)NC(C#N)[N]C(=O)c1ccccc1 + [H],460
hydroxy,N#CC(O)NC(=O)c1ccccc1,N#CC(O)[N]C(=O)c1ccccc1 + [H],460
fluoro,N#CC(F)NC(=O)c1ccccc1,N#CC(F)[N]C(=O)c1ccccc1 + [H],462
acetoxy,CC(=O)OC(C#N)NC(=O)c1ccccc1,CC(=O)OC(C#N)[N]C(=O)c1ccccc1 + [H],465
nitro,N#CC(NC(=O)c1ccccc1)[N+](=O)[O-],N#CC([N]C(=O)c1ccccc1)[N+](=O)[O-] + [H],465

substituent,molecule,product,bond dissociation enthalpy (kJ/mol)
bromo,CCCCBr,CC[CH]CBr + [H],402
dimethylphosphoryl,CCCCP(C)(C)=O,CC[CH]CP(C)(C)=O + [H],407
methylsulfonyl,CCCCS(C)(=O)=O,CC[CH]CS(C)(=O)=O + [H],408
methylthio,CCCCSC,CC[CH]CSC + [H],408
mercapto,CCCCS,CC[CH]CS + [H],409
chloro,CCCCCl,CC[CH]CCl + [H],410
tert-butyl,CCCCC(C)(C)C,CC[CH]CC(C)(C)C + [H],411
dimethylamino,CCCCN(C)C,CC[CH]CN(C)C + [H],412
isopropyl,CCCCC(C)C,CC[CH]CC(C)C + [H],412
dimethoxyphosphoryl,CCCCP(=O)(OC)OC,CC[CH]CP(=O)(OC)OC + [H],413
ethyl,hexane (CCCCCC),CC[CH]CCC + [H],414
methyl,pentane (CCCCC),CC[CH]CC + [H],414
formyl,CCCCC=O,CC[CH]CC=O + [H],414
amino,CCCCN,CC[CH]CN + [H],415
diazomethyl,CCCCC=[N+]=[N-],CC[CH]CC=[N+]=[N-] + [H],415
vinyl,C=CCCCC,C=CC[CH]CC + [H],415
phenyl,CCCCc1ccccc1,CC[CH]Cc1ccccc1 + [H],416
cyclopropyl,CCCCC1CC1,CC[CH]CC1CC1 + [H],416
methoxycarbonyl,CCCCC(=O)OC,CC[CH]CC(=O)OC + [H],416
carboxy,CCCCC(=O)O,CC[CH]CC(=O)O + [H],416
hydroxy,1-butanol (CCCCO),CC[CH]CO + [H],416
azido,CCCCN=[N+]=[N-],CC[CH]CN=[N+]=[N-] + [H],416
nitrooxy,CCCCO[N+](=O)[O-],CC[CH]CO[N+](=O)[O-] + [H],416
nitro,CCCC[N+](=O)[O-],CC[CH]C[N+](=O)[O-] + [H],416
methylperoxy,CCCCOOC,CC[CH]COOC + [H],417
acetyl,CCCCC(C)=O,CC[CH]CC(C)=O + [H],417
azidocarbonyl,CCCCC(=O)N=[N+]=[N-],CC[CH]CC(=O)N=[N+]=[N-] + [H],417
nitrosooxy,CCCCON=O,CC[CH]CON=O + [H],417
nitroamino,CCCCN[N+](=O)[O-],CC[CH]CN[N+](=O)[O-] + [H],417
acetamido,CCCCNC(C)=O,CC[CH]CNC(C)=O + [H],417
methylsulfonyloxy,CCCCOS(C)(=O)=O,CC[CH]COS(C)(=O)=O + [H],418
fluoro,CCCCF,CC[CH]CF + [H],418
trifluoromethyl,CCCCC(F)(F)F,CC[CH]CC(F)(F)F + [H],418
ethynyl,C#CCCCC,C#CC[CH]CC + [H],418
phosphonooxy,CCCCOP(=O)(O)O,CC[CH]COP(=O)(O)O + [H],419
carbamoyl,CCCCC(N)=O,CC[CH]CC(N)=O + [H],419
methoxy,CCCCOC,CC[CH]COC + [H],419
acetoxy,CCCCOC(C)=O,CC[CH]COC(C)=O + [H],419
peroxycarboxy,CCCCC(=O)OO,CC[CH]CC(=O)OO + [H],419
cyano,CCCCC#N,CC[CH]CC#N + [H],420

Deprotonation enthalpy

substituent,molecule,product,deprotonation enthalpy (kJ/mol)
nitro,CN(C)CNC(=O)OC[N+](=O)[O-],CN(C)CNC(=O)O[CH-][N+](=O)[O-],1474
methylsulfonyl,CN(C)CNC(=O)OCS(C)(=O)=O,CN(C)CNC(=O)O[CH-]S(C)(=O)=O,1486
formyl,CN(C)CNC(=O)OCC=O,CN(C)CNC(=O)O[CH-]C=O,1494
acetyl,CC(=O)COC(=O)NCN(C)C,CC(=O)[CH-]OC(=O)NCN(C)C,1507
methoxycarbonyl,COC(=O)COC(=O)NCN(C)C,COC(=O)[CH-]OC(=O)NCN(C)C,1512
carboxy,CN(C)CNC(=O)OCC(=O)O,CN(C)CNC(=O)O[CH-]C(=O)O,1526
cyano,CN(C)CNC(=O)OCC#N,CN(C)CNC(=O)O[CH-]C#N,1538
carbamoyl,CN(C)CNC(=O)OCC(N)=O,CN(C)CNC(=O)O[CH-]C(N)=O,1560